Molecules in contact (calculated, isolated molecules, best geometry found, against the relaxed molecules far apart, machine-learned potential, ±0.004 eV):

pair: interaction energy (eV); closest contact
C=O (formaldehyde) with C=CC=O (acrolein): -0.209; O···H 2.40 Å
CSC[N+](=O)[O-] with CCl (chloromethane): -0.190; O···H 2.73 Å
C[O-] (methoxide) with CN(C)C (trimethylamine): -0.536; O···H 2.21 Å

12
C=O and C=CC=O, interaction energy -0.209 eV
C -0.4178 -2.2173 -1.7683
O 0.5706 -2.4489 -1.1141
H -1.4171 -2.5292 -1.4362
H -0.3641 -1.6962 -2.7334
C 0.8621 1.6192 1.7720
C -0.1177 1.5413 0.8677
C -0.2378 0.3494 0.0207
O -1.1070 0.2014 -0.8136
H 1.5704 0.8084 1.8835
H 0.9817 2.4782 2.4149
H -0.8462 2.3275 0.7249
H 0.5229 -0.4338 0.1817

16
CSC[N+](=O)[O-] and CCl, interaction energy -0.190 eV
C 2.2709 -0.8581 -1.0473
S 1.1542 -0.6319 0.3496
C 0.7104 1.0803 0.1123
N -0.1897 1.2413 -1.0752
O -1.3902 1.1202 -0.8975
O 0.3516 1.4493 -2.1520
H 2.6352 -1.8798 -0.9753
H 1.7516 -0.7242 -1.9917
H 3.1112 -0.1713 -0.9812
H 0.1453 1.3956 0.9830
H 1.5803 1.7015 -0.0766
C -2.5136 -0.8119 1.4395
Cl -1.5328 -0.0488 2.7186
H -3.0661 -0.0332 0.9294
H -1.8378 -1.3063 0.7516
H -3.1803 -1.5229 1.9128

18
C[O-] and CN(C)C, interaction energy -0.536 eV
C -0.9495 -1.7861 -2.2201
O -0.5153 -0.9171 -1.2765
H -0.1385 -2.2308 -2.8524
H -1.6624 -1.3477 -2.9649
H -1.4956 -2.6770 -1.8159
C 1.4001 -0.1658 1.1366
N 0.5429 1.0122 1.2756
C -0.8271 0.5547 1.5128
C 0.5653 1.7487 0.0107
H 1.0639 -0.8028 0.3060
H 1.3780 -0.7313 2.0711
H 2.4284 0.1600 0.9628
H -0.8575 -0.0028 2.4519
H -1.4788 1.4256 1.6156
H -1.1800 -0.0806 0.6880
H 0.2254 1.1173 -0.8223
H -0.0818 2.6244 0.1007
H 1.5826 2.0987 -0.1796